Conformers, calculated (gas phase, atoms numbered as in the SMILES, hydrogens last, from a machine-learned potential, ±0.4 kJ/mol):

O[C@H](CF)OC(F)(F)F

conformer: shape | energy above the lowest (kJ/mol)
1: H10-O1-C2-C3 47°; O1-C2-C3-F4 -50°; O1-C2-O5-C6 -87°; C2-O5-C6-F7 -64° | 0.00
2: H10-O1-C2-C3 -166°; O1-C2-C3-F4 68°; O1-C2-O5-C6 -92°; C2-O5-C6-F7 173° | 1.55
3: H10-O1-C2-C3 -176°; O1-C2-C3-F4 -61°; O1-C2-O5-C6 -90°; C2-O5-C6-F7 52° | 8.05

O[C@H](CS)C(F)(F)F

1: H9-O1-C2-C3 42°; O1-C2-C3-S4 -46°; C2-C3-S4-H13 -72°; O1-C2-C5-F6 60° | 0.00
2: H9-O1-C2-C3 -173°; O1-C2-C3-S4 68°; C2-C3-S4-H13 -59°; O1-C2-C5-F6 -175° | 0.74
3: H9-O1-C2-C3 -67°; O1-C2-C3-S4 59°; C2-C3-S4-H13 -84°; O1-C2-C5-F6 -180° | 5.07
4: H9-O1-C2-C3 -169°; O1-C2-C3-S4 71°; C2-C3-S4-H13 83°; O1-C2-C5-F6 64° | 7.84
5: H9-O1-C2-C3 180°; O1-C2-C3-S4 161°; C2-C3-S4-H13 71°; O1-C2-C5-F6 -54° | 8.00

O[C@H](CS)OC(F)(F)F

1: H10-O1-C2-C3 44°; O1-C2-C3-S4 -53°; C2-C3-S4-H14 -66°; O1-C2-O5-C6 -88°; C2-O5-C6-F7 56° | 0.00
2: H10-O1-C2-C3 -171°; O1-C2-C3-S4 68°; C2-C3-S4-H14 -62°; O1-C2-O5-C6 -92°; C2-O5-C6-F7 -68° | 5.02
3: H10-O1-C2-C3 45°; O1-C2-C3-S4 -53°; C2-C3-S4-H14 -69°; O1-C2-O5-C6 -168°; C2-O5-C6-F7 -81° | 7.42
4: H10-O1-C2-C3 56°; O1-C2-C3-S4 172°; C2-C3-S4-H14 64°; O1-C2-O5-C6 -89°; C2-O5-C6-F7 -64° | 9.64

O[C@H](CS)c1ccc(Cl)cc1

1: H12-O1-C2-C3 -48°; O1-C2-C3-S4 56°; C2-C3-S4-H16 68°; O1-C2-C5-C6 -157° | 0.00
2: H12-O1-C2-C3 43°; O1-C2-C3-S4 -56°; C2-C3-S4-H16 -65°; O1-C2-C5-C6 -170° | 0.39
3: H12-O1-C2-C3 -60°; O1-C2-C3-S4 58°; C2-C3-S4-H16 -88°; O1-C2-C5-C6 -158° | 3.28
4: H12-O1-C2-C3 -178°; O1-C2-C3-S4 65°; C2-C3-S4-H16 -57°; O1-C2-C5-C6 -144° | 3.71
5: H12-O1-C2-C3 180°; O1-C2-C3-S4 -61°; C2-C3-S4-H16 62°; O1-C2-C5-C6 -148° | 7.31

O[C@H](CS)c1ccco1

1: H10-O1-C2-C3 49°; O1-C2-C3-S4 -57°; C2-C3-S4-H14 -66°; O1-C2-C5-C6 -4° | 0.00
2: H10-O1-C2-C3 -48°; O1-C2-C3-S4 58°; C2-C3-S4-H14 68°; O1-C2-C5-C6 11° | 4.22
3: H10-O1-C2-C3 78°; O1-C2-C3-S4 170°; C2-C3-S4-H14 62°; O1-C2-C5-C6 -124° | 6.76
4: H10-O1-C2-C3 47°; O1-C2-C3-S4 -50°; C2-C3-S4-H14 -66°; O1-C2-C5-C6 -119° | 7.82
5: H10-O1-C2-C3 78°; O1-C2-C3-S4 61°; C2-C3-S4-H14 -52°; O1-C2-C5-C6 -125° | 8.76